Geometry of CS[C@H](F)Cl, C2H4ClFS, computed (gas phase, Å, at the energy minimum)

9
CS[C@H](F)Cl C2H4ClFS
C -0.633 1.210 -0.194
S -0.586 -0.385 -1.027
C 0.491 -1.263 0.084
F -0.040 -1.364 1.337
Cl 2.103 -0.529 0.260
H 0.356 1.657 -0.176
H -1.304 1.835 -0.778
H -1.024 1.101 0.812
H 0.638 -2.262 -0.316

Rotational constants (GHz): 4.351, 2.272, 1.957